## Conformers, calculated (gas phase, atoms numbered as in the SMILES, hydrogens last, machine-learned potential, ±0.4 kJ/mol)

### FC(F)(F)C(=S)CBr

conformer,shape,ΔE (kJ/mol)
1,F1-C2-C5-S6 -41°; C2-C5-C7-Br8 70°,0.00
2,F1-C2-C5-S6 -134°; C2-C5-C7-Br8 -91°,0.19

### FC(F)(F)CC(=S)C1CCC1

conformer,shape,ΔE (kJ/mol)
1,F1-C2-C5-C6 49°; C2-C5-C6-S7 -121°; C5-C6-C8-C9 59°,0.00
2,F1-C2-C5-C6 56°; C2-C5-C6-S7 -111°; C5-C6-C8-C9 149°,2.17
3,F1-C2-C5-C6 -61°; C2-C5-C6-S7 94°; C5-C6-C8-C9 -80°,4.30
4,F1-C2-C5-C6 -64°; C2-C5-C6-S7 -91°; C5-C6-C8-C9 170°,4.95
5,F1-C2-C5-C6 -60°; C2-C5-C6-S7 -93°; C5-C6-C8-C9 -102°,11.62